Reaction energies (computed, gas phase, 298.15 K, machine-learned potential, ±2 kJ/mol):

reaction: reaction enthalpy (kJ/mol); ΔG (kJ/mol)
- CC(O)CCC(N)=O + ClCl = CC(O)CC(Cl)C(N)=O + Cl: -117; -117
- CC(O)CCC(N)=O = CC=CCC(N)=O + O: 50; -1
- CC(O)CCC(N)=O + C = CC(N)=O + CCC(C)O: 21; 4
- CC(O)CCC(N)=O + ClCl = CC(O)(Cl)CCC(N)=O + Cl: -156; -152
- CC(O)CCC(N)=O + C = CCCC(N)=O + CCO: 37; 22
- CC(O)CCC(N)=O = C=CCCC(N)=O + O: 61; 8
- CC(O)CCC(N)=O = CC(=O)CCC(N)=O + [H][H]: 57; 18
- CC(O)CCC(N)=O + O = CC(O)CCC(=O)O + N: 6; 6